Bonds broken and formed, computed (isolated molecules, 298.15 K, bond dissociation enthalpies in kcal/mol, machine-learned potential, ±0.4 kcal/mol)

N#CNC(=O)O + ammonia (N) → N#CNC(N)=O + water (O): ΔH -4.3 kcal/mol
  broken: C-O in N#CNC(=O)O 111.2, N-H in ammonia (N) 107.2
  formed: C-N in N#CNC(N)=O 104.1, O-H in water (O) 118.6